Distorted molecules, calculated positions (Å), relaxed positions (Å), forces (meV/Å, ±9) and work on the way back, half of force times distance (meV). Atoms in the order of the SMILES, hydrogens last

**CCCOC(=N)CC1CC1**

atom x y z x0 y0 z0 Fx Fy Fz work
C1 1.680 3.304 1.129 1.680 3.304 1.129 -17 -17 -25 0
C2 0.350 2.915 1.758 0.350 2.915 1.758 -12 29 123 0
C3 0.139 1.420 1.808 0.139 1.420 1.808 -14 174 -210 0
O4 0.060 0.954 0.454 0.060 0.954 0.454 -105 -1276 777 0
C5 -0.094 -0.436 0.379 -0.091 -0.374 0.300 390 6689 -8521 545
N6 -0.138 -1.155 1.299 -0.138 -1.155 1.299 -326 -5120 6098 0
C7 -0.200 -0.718 -1.164 -0.200 -0.718 -1.164 -11 -405 1093 0
C8 -0.149 -2.190 -1.450 -0.149 -2.190 -1.450 -18 44 -159 0
C9 -1.395 -3.016 -1.270 -1.395 -3.016 -1.270 2 -28 24 0
C10 -0.874 -2.726 -2.650 -0.874 -2.726 -2.650 35 -46 25 0
H11 2.511 2.881 1.694 2.511 2.881 1.694 9 -3 0 0
H12 1.745 2.934 0.108 1.745 2.934 0.108 1 2 8 0
H13 1.804 4.385 1.107 1.804 4.385 1.107 3 11 5 0
H14 0.296 3.290 2.783 0.296 3.290 2.783 8 21 -23 0
H15 -0.476 3.371 1.210 -0.476 3.371 1.210 8 -19 0 0
H16 -0.780 1.152 2.327 -0.780 1.152 2.327 -10 40 46 0
H17 0.964 0.913 2.308 0.964 0.913 2.308 41 21 59 0
H18 -0.265 -2.107 0.971 -0.265 -2.107 0.971 -2 -123 301 0
H19 -1.142 -0.300 -1.531 -1.142 -0.300 -1.531 22 3 174 0
H20 0.592 -0.186 -1.693 0.592 -0.186 -1.693 31 19 239 0
H21 0.786 -2.676 -1.203 0.786 -2.676 -1.203 1 -18 -14 0
H22 -1.294 -4.022 -0.893 -1.294 -4.022 -0.893 -11 1 -12 0
H23 -2.286 -2.496 -0.949 -2.286 -2.496 -0.949 -12 3 -7 0
H24 -0.419 -3.536 -3.198 -0.419 -3.536 -3.198 -17 -11 0 0
H25 -1.421 -2.019 -3.255 -1.421 -2.019 -3.255 3 11 1 0

Sum of the work: 545 meV. Energy above the relaxed shape: 506 meV

**COP(=O)(CCF)OC**

atom x y z x0 y0 z0 Fx Fy Fz work
C1 -0.744 -2.191 1.444 -0.762 -2.125 1.448 -1573 5186 1888 189
O2 0.101 -0.889 1.311 0.065 -0.964 1.295 -1169 -3092 332 134
P3 -0.200 0.022 0.076 -0.220 0.023 0.086 -2158 421 -1688 13
O4 -1.648 0.155 -0.335 -1.629 0.101 -0.298 2398 -509 765 51
C5 0.935 -0.382 -1.297 0.894 -0.461 -1.228 -3120 -1947 1395 189
C6 0.642 0.452 -2.488 0.699 0.381 -2.470 1210 -1620 681 98
F7 1.495 -0.017 -3.432 1.575 -0.057 -3.453 795 -355 -1792 58
O8 0.495 1.312 0.575 0.453 1.358 0.584 -11 2359 1288 60
C9 -0.207 2.154 1.577 -0.236 2.140 1.570 -719 -2601 -87 29
H10 -0.535 -2.865 0.728 -0.495 -2.878 0.708 1155 -2196 -2284 60
H11 -0.600 -2.479 2.456 -0.568 -2.512 2.443 501 -507 501 13
H12 -1.807 -1.848 1.358 -1.809 -1.858 1.339 929 -363 -131 2
H13 0.652 -1.448 -1.522 0.690 -1.507 -1.459 462 814 -33 -16
H14 1.909 -0.376 -0.906 1.920 -0.382 -0.869 1401 305 120 9
H15 -0.343 0.352 -2.817 -0.313 0.284 -2.854 -1588 -151 -463 -10
H16 0.897 1.431 -2.324 0.917 1.430 -2.276 336 2564 440 13
H17 -1.219 2.318 1.219 -1.262 2.320 1.256 -50 4 35 2
H18 0.297 3.057 1.668 0.302 3.078 1.650 1095 1397 -69 18
H19 -0.237 1.636 2.566 -0.223 1.624 2.527 107 293 -898 17

Sum of the work: 928 meV. Energy above the relaxed shape: 930 meV

**CC(C)[C@@H](C=O)/C=C/C#N**

atom x y z x0 y0 z0 Fx Fy Fz work
C1 0.213 -1.732 -1.028 0.291 -1.568 -1.179 2576 7006 5701 245
C2 -0.783 -0.499 -0.834 -0.804 -0.613 -0.717 -2924 -7772 7987 941
C3 -1.036 0.651 -1.547 -0.935 0.568 -1.667 10259 -5956 -9064 1309
C4 -0.470 -0.077 0.690 -0.578 -0.132 0.741 -4593 1528 -2028 154
C5 -0.824 -1.104 1.629 -0.792 -1.312 1.663 2930 -5635 6789 748
O6 0.076 -1.619 2.539 0.048 -1.785 2.385 -4158 2882 -4770 186
C7 0.897 0.505 0.740 0.758 0.496 0.957 -5617 4627 2046 592
C8 0.879 1.844 1.087 0.932 1.819 1.036 11256 -8238 -38 402
C9 2.275 2.332 1.228 2.223 2.409 1.213 -16449 -6538 -867 182
N10 3.206 2.825 1.295 3.258 2.910 1.347 14851 7350 1100 727
H11 0.182 -2.579 -0.270 0.416 -2.411 -0.499 520 1666 -1123 329
H12 1.224 -0.846 -1.361 1.249 -1.051 -1.254 -1306 -3062 2032 406
H13 0.149 -1.853 -1.936 0.052 -1.962 -2.165 -1157 -3297 -9195 1289
H14 -1.887 -1.249 -0.752 -1.755 -1.155 -0.715 2441 2495 -132 276
H15 -1.109 0.119 -2.557 -1.137 0.219 -2.679 -741 2018 271 95
H16 -0.139 1.321 -1.655 -0.013 1.149 -1.693 32 -888 -10 79
H17 -1.622 1.273 -1.311 -1.746 1.232 -1.370 -9327 7423 3373 327
H18 -1.532 0.704 0.878 -1.369 0.591 0.965 3353 -1441 -217 345
H19 -1.866 -1.706 1.805 -1.806 -1.751 1.613 2062 2083 -1251 135
H20 1.591 -0.104 1.085 1.610 -0.163 1.051 3652 -2599 746 99
H21 0.181 2.405 0.930 0.098 2.505 0.967 -7658 6346 -1350 610

Sum of the work: 9476 meV. Energy above the relaxed shape: 9840 meV

**C=C(C)/C=N/OC(=O)Cc1ccc(N)cc1**

atom x y z x0 y0 z0 Fx Fy Fz work
C1 3.526 1.946 -3.231 3.526 1.946 -3.231 8 -28 -15 0
C2 2.480 2.332 -2.490 2.480 2.332 -2.490 -27 9 23 0
C3 2.334 3.707 -1.915 2.334 3.707 -1.915 31 28 -15 0
C4 1.423 1.362 -2.227 1.423 1.362 -2.227 16 -32 -18 0
N5 0.416 1.709 -1.519 0.416 1.709 -1.519 -13 21 9 0
O6 -0.459 0.606 -1.411 -0.459 0.606 -1.411 -2 4 12 0
C7 -1.556 0.876 -0.636 -1.556 0.876 -0.636 16 -55 -36 0
O8 -1.798 1.930 -0.131 -1.798 1.930 -0.131 -8 38 21 0
C9 -2.371 -0.386 -0.492 -2.371 -0.386 -0.492 0 -32 -15 0
C10 -1.881 -1.180 0.696 -1.881 -1.180 0.696 -118 190 -437 0
C11 -2.099 -0.718 1.994 -2.099 -0.718 1.994 -457 593 -2347 0
C12 -1.612 -1.461 2.991 -1.631 -1.424 3.091 -1032 2115 6258 362
C13 -0.923 -2.616 2.919 -0.923 -2.616 2.919 1050 -1804 -1210 0
N14 -0.503 -3.359 4.025 -0.503 -3.359 4.025 -166 205 53 0
C15 -0.703 -3.082 1.623 -0.703 -3.082 1.623 209 -343 -127 0
C16 -1.175 -2.366 0.529 -1.175 -2.366 0.529 11 -31 -11 0
H17 3.590 0.941 -3.627 3.590 0.941 -3.627 1 19 5 0
H18 4.335 2.626 -3.455 4.335 2.626 -3.455 5 4 -2 0
H19 1.422 4.179 -2.278 1.422 4.179 -2.278 3 -5 4 0
H20 2.252 3.662 -0.830 2.252 3.662 -0.830 -2 -3 -2 0
H21 3.189 4.324 -2.185 3.189 4.324 -2.185 -23 -15 8 0
H22 1.507 0.357 -2.633 1.507 0.357 -2.633 0 7 -1 0
H23 -2.293 -0.980 -1.399 -2.293 -0.980 -1.399 -3 6 -11 0
H24 -3.406 -0.080 -0.350 -3.406 -0.080 -0.350 11 -3 -2 0
H25 -2.635 0.210 2.145 -2.635 0.210 2.145 64 -88 175 0
H26 -1.818 -1.053 4.091 -1.818 -1.053 4.091 446 -862 -2255 0
H27 -0.354 -2.811 4.856 -0.354 -2.811 4.856 -14 40 36 0
H28 0.282 -3.961 3.842 0.282 -3.961 3.842 -3 28 -41 0
H29 -0.163 -4.008 1.472 -0.163 -4.008 1.472 1 -9 -65 0
H30 -0.988 -2.740 -0.469 -0.988 -2.740 -0.469 -3 5 5 0

Sum of the work: 362 meV. Energy above the relaxed shape: 377 meV